**Effects of one substituent, computed (isolated molecules, 298.15 K, machine-learned potential, ±0.5 kcal/mol)**

**Bond dissociation enthalpy**

substituent,molecule,product,bond dissociation enthalpy (kcal/mol)
vinyl,C=CCNC(=O)CBr,[CH2]C=C + [NH]C(=O)CBr,83.4
ethynyl,C#CCNC(=O)CBr,C#C[CH2] + [NH]C(=O)CBr,84.7
isopropenyl,C=C(C)CNC(=O)CBr,[CH2]C(=C)C + [NH]C(=O)CBr,85.6
phenyl,O=C(CBr)NCc1ccccc1,[NH]C(=O)CBr + [CH2]c1ccccc1,86.1
cyano,N#CCNC(=O)CBr,[CH2]C#N + [NH]C(=O)CBr,86.8
methylthio,CSCNC(=O)CBr,[CH2]SC + [NH]C(=O)CBr,91.4
formyl,O=CCNC(=O)CBr,[CH2]C=O + [NH]C(=O)CBr,91.5
mercapto,O=C(CBr)NCS,[NH]C(=O)CBr + [CH2]S,92.5
silyl,O=C(CBr)NC[SiH3],[NH]C(=O)CBr + [CH2][SiH3],92.8
dimethylamino,CN(C)CNC(=O)CBr,[CH2]N(C)C + [NH]C(=O)CBr,93.0
acetyl,CC(=O)CNC(=O)CBr,[CH2]C(C)=O + [NH]C(=O)CBr,93.6
carboxy,O=C(O)CNC(=O)CBr,[CH2]C(=O)O + [NH]C(=O)CBr,94.0
methoxycarbonyl,COC(=O)CNC(=O)CBr,[CH2]C(=O)OC + [NH]C(=O)CBr,94.4
trimethylsilyl,C[Si](C)(C)CNC(=O)CBr,[CH2][Si](C)(C)C + [NH]C(=O)CBr,94.6
amino,NCNC(=O)CBr,[CH2]N + [NH]C(=O)CBr,94.8
acetamido,CC(=O)NCNC(=O)CBr,[CH2]NC(C)=O + [NH]C(=O)CBr,95.6
carbamoyl,NC(=O)CNC(=O)CBr,[CH2]C(N)=O + [NH]C(=O)CBr,96.1
cyclopropyl,O=C(CBr)NCC1CC1,[NH]C(=O)CBr + [CH2]C1CC1,96.2
chloro,O=C(CBr)NCCl,[NH]C(=O)CBr + [CH2]Cl,96.4
H,CNC(=O)CBr,[CH3] + [NH]C(=O)CBr,97.2
bromo,O=C(CBr)NCBr,[NH]C(=O)CBr + [CH2]Br,97.6
nitro,O=C(CBr)NC[N+](=O)[O-],[NH]C(=O)CBr + [CH2][N+](=O)[O-],98.2
methoxy,COCNC(=O)CBr,[CH2]OC + [NH]C(=O)CBr,98.3
methyl,CCNC(=O)CBr,[CH2]C + [NH]C(=O)CBr,98.3
ethyl,CCCNC(=O)CBr,[CH2]CC + [NH]C(=O)CBr,98.9
trifluoromethyl,O=C(CBr)NCC(F)(F)F,[NH]C(=O)CBr + [CH2]C(F)(F)F,98.9
isopropyl,CC(C)CNC(=O)CBr,[CH2]C(C)C + [NH]C(=O)CBr,99.5
hydroxy,O=C(CBr)NCO,[NH]C(=O)CBr + [CH2]O,100.0
tert-butyl,CC(C)(C)CNC(=O)CBr,[CH2]C(C)(C)C + [NH]C(=O)CBr,100.3
hydroxymethyl,O=C(CBr)NCCO,[NH]C(=O)CBr + [CH2]CO,100.4
benzyl,O=C(CBr)NCCc1ccccc1,[NH]C(=O)CBr + [CH2]Cc1ccccc1,100.4
aminomethyl,NCCNC(=O)CBr,[CH2]CN + [NH]C(=O)CBr,100.5
methylsulfonyl,CS(=O)(=O)CNC(=O)CBr,[CH2]S(C)(=O)=O + [NH]C(=O)CBr,100.7
acetoxy,CC(=O)OCNC(=O)CBr,[CH2]OC(C)=O + [NH]C(=O)CBr,100.9
fluoro,O=C(CBr)NCF,[NH]C(=O)CBr + [CH2]F,102.6

substituent,molecule,product,bond dissociation enthalpy (kcal/mol)
vinyl,C=CC1CCN(OC(C)=O)C1,C=C[C]1CCN(OC(C)=O)C1 + [H],82.4
phenyl,CC(=O)ON1CCC(c2ccccc2)C1,CC(=O)ON1CC[C](c2ccccc2)C1 + [H],85.2
ethynyl,C#CC1CCN(OC(C)=O)C1,C#C[C]1CCN(OC(C)=O)C1 + [H],86.1
formyl,CC(=O)ON1CCC(C=O)C1,CC(=O)ON1CC[C](C=O)C1 + [H],88.3
acetyl,CC(=O)ON1CCC(C(C)=O)C1,CC(=O)ON1CC[C](C(C)=O)C1 + [H],88.5
cyano,CC(=O)ON1CCC(C#N)C1,CC(=O)ON1CC[C](C#N)C1 + [H],90.1
methoxycarbonyl,COC(=O)C1CCN(OC(C)=O)C1,COC(=O)[C]1CCN(OC(C)=O)C1 + [H],90.9
carboxy,CC(=O)ON1CCC(C(=O)O)C1,CC(=O)ON1CC[C](C(=O)O)C1 + [H],91.1
dimethylamino,CC(=O)ON1CCC(N(C)C)C1,CC(=O)ON1CC[C](N(C)C)C1 + [H],91.4
mercapto,CC(=O)ON1CCC(S)C1,CC(=O)ON1CC[C](S)C1 + [H],91.8
methylthio,CSC1CCN(OC(C)=O)C1,CS[C]1CCN(OC(C)=O)C1 + [H],91.9
amino,CC(=O)ON1CCC(N)C1,CC(=O)ON1CC[C](N)C1 + [H],92.2
cyclopropyl,CC(=O)ON1CCC(C2CC2)C1,CC(=O)ON1CC[C](C2CC2)C1 + [H],94.0
carbamoyl,CC(=O)ON1CCC(C(N)=O)C1,CC(=O)ON1CC[C](C(N)=O)C1 + [H],94.2
methoxy,COC1CCN(OC(C)=O)C1,CO[C]1CCN(OC(C)=O)C1 + [H],95.0
nitro,CC(=O)ON1CCC([N+](=O)[O-])C1,CC(=O)ON1CC[C]([N+](=O)[O-])C1 + [H],95.1
hydroxy,CC(=O)ON1CCC(O)C1,CC(=O)ON1CC[C](O)C1 + [H],95.4
tert-butyl,CC(=O)ON1CCC(C(C)(C)C)C1,CC(=O)ON1CC[C](C(C)(C)C)C1 + [H],95.4
methyl,CC(=O)ON1CCC(C)C1,C[C]1CCN(OC(C)=O)C1 + [H],95.7
acetamido,CC(=O)NC1CCN(OC(C)=O)C1,CC(=O)N[C]1CCN(OC(C)=O)C1 + [H],95.8
chloro,CC(=O)ON1CCC(Cl)C1,CC(=O)ON1CC[C](Cl)C1 + [H],96.1
ethyl,CCC1CCN(OC(C)=O)C1,CC[C]1CCN(OC(C)=O)C1 + [H],96.3
isopropyl,CC(=O)ON1CCC(C(C)C)C1,CC(=O)ON1CC[C](C(C)C)C1 + [H],96.4
bromo,CC(=O)ON1CCC(Br)C1,CC(=O)ON1CC[C](Br)C1 + [H],96.6
aminomethyl,CC(=O)ON1CCC(CN)C1,CC(=O)ON1CC[C](CN)C1 + [H],96.9
benzyl,CC(=O)ON1CCC(Cc2ccccc2)C1,CC(=O)ON1CC[C](Cc2ccccc2)C1 + [H],96.9
H,CC(=O)ON1CCCC1,CC(=O)ON1C[CH]CC1 + [H],97.7
methylsulfonyl,CC(=O)ON1CCC(S(C)(=O)=O)C1,CC(=O)ON1CC[C](S(C)(=O)=O)C1 + [H],98.9
acetoxy,CC(=O)OC1CCN(OC(C)=O)C1,CC(=O)O[C]1CCN(OC(C)=O)C1 + [H],98.9
hydroxymethyl,CC(=O)ON1CCC(CO)C1,CC(=O)ON1CC[C](CO)C1 + [H],99.1
trifluoromethyl,CC(=O)ON1CCC(C(F)(F)F)C1,CC(=O)ON1CC[C](C(F)(F)F)C1 + [H],99.7
fluoro,CC(=O)ON1CCC(F)C1,CC(=O)ON1CC[C](F)C1 + [H],99.9

**Deprotonation enthalpy**

substituent,molecule,product,deprotonation enthalpy (kcal/mol)
nitro,O=C(OC[N+](=O)[O-])C(O)Br,O=C(O[CH-][N+](=O)[O-])C(O)Br,340.1
formyl,O=CCOC(=O)C(O)Br,O=C[CH-]OC(=O)C(O)Br,344.0
acetyl,CC(=O)COC(=O)C(O)Br,CC(=O)[CH-]OC(=O)C(O)Br,350.6
methylsulfonyl,CS(=O)(=O)COC(=O)C(O)Br,CS(=O)(=O)[CH-]OC(=O)C(O)Br,351.7
cyano,N#CCOC(=O)C(O)Br,N#C[CH-]OC(=O)C(O)Br,353.2
carboxy,O=C(O)COC(=O)C(O)Br,O=C(O)[CH-]OC(=O)C(O)Br,353.5
methoxycarbonyl,COC(=O)COC(=O)C(O)Br,COC(=O)[CH-]OC(=O)C(O)Br,354.8
carbamoyl,NC(=O)COC(=O)C(O)Br,NC(=O)[CH-]OC(=O)C(O)Br,359.8